**Computed bond strengths (gas phase, 298.15 K, machine-learned potential, ±1.7 kJ/mol)**

C=CPC:

{"bond": "C-H", "radicals_formed": "[CH]=CPC + [H]", "bond_dissociation_enthalpy_kj_per_mol": 456.1}
{"bond": "C-H", "radicals_formed": "C=[C]PC + [H]", "bond_dissociation_enthalpy_kj_per_mol": 427.1}
{"bond": "C-H", "radicals_formed": "[CH2]PC=C + [H]", "bond_dissociation_enthalpy_kj_per_mol": 409.2}
{"bond": "C-P", "radicals_formed": "[CH]=C + C[PH]", "bond_dissociation_enthalpy_kj_per_mol": 344.3}
{"bond": "P-H", "radicals_formed": "C=C[P]C + [H]", "bond_dissociation_enthalpy_kj_per_mol": 317.7}
{"bond": "C-P", "radicals_formed": "C=C[PH] + [CH3]", "bond_dissociation_enthalpy_kj_per_mol": 285.4}

C=CPCC(N)=O:

{"bond": "N-H", "radicals_formed": "C=CPCC([NH])=O + [H]", "bond_dissociation_enthalpy_kj_per_mol": 466.5}
{"bond": "C-H", "radicals_formed": "[CH]=CPCC(N)=O + [H]", "bond_dissociation_enthalpy_kj_per_mol": 454.9}
{"bond": "C-H", "radicals_formed": "C=[C]PCC(N)=O + [H]", "bond_dissociation_enthalpy_kj_per_mol": 430.7}
{"bond": "C-N", "radicals_formed": "C=CPC[C]=O + [NH2]", "bond_dissociation_enthalpy_kj_per_mol": 408.9}
{"bond": "C-H", "radicals_formed": "C=CP[CH]C(N)=O + [H]", "bond_dissociation_enthalpy_kj_per_mol": 391.2}
{"bond": "C-C", "radicals_formed": "[CH2]PC=C + N[C]=O", "bond_dissociation_enthalpy_kj_per_mol": 349.4}
{"bond": "C-P", "radicals_formed": "[CH]=C + NC(=O)C[PH]", "bond_dissociation_enthalpy_kj_per_mol": 349.3}
{"bond": "P-H", "radicals_formed": "C=C[P]CC(N)=O + [H]", "bond_dissociation_enthalpy_kj_per_mol": 317.6}
{"bond": "C-P", "radicals_formed": "C=C[PH] + [CH2]C(N)=O", "bond_dissociation_enthalpy_kj_per_mol": 270.9}